Calculated bonds broken and formed (gas phase, 298.15 K, bond dissociation enthalpies in kJ/mol, from a machine-learned potential, ±2 kJ/mol)

CC(C)CC(C#N)c1ccccc1 + chloromethane (CCl) -> methane (C) + CC(C)CC(C#N)c1ccc(Cl)cc1
Broken: H-C in CC(C)CC(C#N)c1ccccc1 473, C-Cl in chloromethane (CCl) 350
Formed: H-C in methane (C) 438, C-Cl in CC(C)CC(C#N)c1ccc(Cl)cc1 406
ΔH = 823 - 844 = -21 kJ/mol

CC(C)CCC#N + chlorine (ClCl) -> chloromethane (CCl) + CC(Cl)CCC#N
Broken: C-C in CC(C)CCC#N 371, Cl-Cl in chlorine (ClCl) 242
Formed: C-Cl in chloromethane (CCl) 350, C-Cl in CC(Cl)CCC#N 359
ΔH = 613 - 709 = -96 kJ/mol

CC(Cl)C#N + ammonia (N) -> CC(N)(Cl)C#N + hydrogen ([H][H])
Broken: C-H in CC(Cl)C#N 370, N-H in ammonia (N) 449
Formed: C-N in CC(N)(Cl)C#N 330, H-H in hydrogen ([H][H]) 435
ΔH = 819 - 765 = 54 kJ/mol

CC([SiH3])C#N + methane (C) -> CC(C)[SiH3] + hydrogen cyanide (C#N)
Broken: C-C in CC([SiH3])C#N 490, C-H in methane (C) 438
Formed: C-C in CC(C)[SiH3] 354, C-H in hydrogen cyanide (C#N) 528
ΔH = 928 - 882 = 46 kJ/mol

CCC(C#N)c1cccs1 + hydrogen chloride (Cl) -> CCC(Cl)c1cccs1 + hydrogen cyanide (C#N)
Broken: C-C in CCC(C#N)c1cccs1 435, Cl-H in hydrogen chloride (Cl) 431
Formed: C-Cl in CCC(Cl)c1cccs1 292, C-H in hydrogen cyanide (C#N) 528
ΔH = 866 - 820 = 46 kJ/mol

CCC([SiH3])C#N + hydrogen bromide (Br) -> bromoethane (CCBr) + N#CC[SiH3]
Broken: C-C in CCC([SiH3])C#N 335, Br-H in hydrogen bromide (Br) 365
Formed: C-Br in bromoethane (CCBr) 296, C-H in N#CC[SiH3] 390
ΔH = 700 - 686 = 14 kJ/mol

CCCC(C#N)[N+](=O)[O-] + hydrogen bromide (Br) -> bromoethane (CCBr) + CC(C#N)[N+](=O)[O-]
Broken: C-C in CCCC(C#N)[N+](=O)[O-] 385, Br-H in hydrogen bromide (Br) 365
Formed: C-Br in bromoethane (CCBr) 296, C-H in CC(C#N)[N+](=O)[O-] 434
ΔH = 750 - 730 = 20 kJ/mol

COC(=O)CC(C#N)CCO + water (O) -> COC(=O)CC(O)C#N + ethanol (CCO)
Broken: C-C in COC(=O)CC(C#N)CCO 352, O-H in water (O) 496
Formed: C-O in COC(=O)CC(O)C#N 363, C-H in ethanol (CCO) 426
ΔH = 848 - 789 = 59 kJ/mol